**Conformers (computed, gas phase, atoms numbered as in the SMILES, hydrogens last, ±0.1 kcal/mol)**

FC(F)(F)O[C@H]1CC[C@@H]2CCCCC[C@@H]2SC1

| conformer | shape | energy above the lowest (kcal/mol) |
| --- | --- | --- |
| 1 | F1-C2-O5-C6 -63°; C2-O5-C6-C7 134° | 0.00 |
| 2 | F1-C2-O5-C6 -62°; C2-O5-C6-C7 124° | 0.63 |
| 3 | F1-C2-O5-C6 -78°; C2-O5-C6-C7 65° | 0.94 |
| 4 | F1-C2-O5-C6 58°; C2-O5-C6-C7 129° | 1.25 |
| 5 | F1-C2-O5-C6 160°; C2-O5-C6-C7 66° | 2.57 |

FC(F)(F)O[C@H]1CC[C@H]2CCN[C@H]2C1

| conformer | shape | energy above the lowest (kcal/mol) |
| --- | --- | --- |
| 1 | F1-C2-O5-C6 178°; C2-O5-C6-C7 134°; O5 on C6 equatorial; C10 on C9 axial; N12 on C13 equatorial | 0.00 |
| 2 | F1-C2-O5-C6 -43°; C2-O5-C6-C7 172°; O5 on C6 equatorial; C10 on C9 axial; N12 on C13 equatorial | 0.83 |
| 3 | F1-C2-O5-C6 -47°; C2-O5-C6-C7 167°; O5 on C6 axial; C10 on C9 equatorial; N12 on C13 axial | 1.37 |
| 4 | F1-C2-O5-C6 -80°; C2-O5-C6-C7 67°; O5 on C6 axial; C10 on C9 equatorial; N12 on C13 axial | 1.83 |
| 5 | F1-C2-O5-C6 -176°; C2-O5-C6-C7 89° | 2.54 |